Bonds broken and formed, computed (gas phase, 298.15 K, bond dissociation enthalpies in kJ/mol, ±2 kJ/mol):

C#Cc1coc(C)n1 + F → C#CF + Cc1ncco1
Broken: C-C in C#Cc1coc(C)n1 606.5, F-H in F 570.3
Formed: C-F in C#CF 542.4, C-H in Cc1ncco1 497.8
ΔH = 1176.8 - 1040.2 = 136.6 kJ/mol